Relaxed molecules: calculated positions (bohr); atoms in no particular order

atom x y z
H1 -0.405 -2.238 -4.651
C2 -3.310 6.505 0.122
H3 -0.693 -4.987 -2.813
O4 3.295 -7.248 -0.835
H5 0.801 -0.265 3.424
H6 2.895 7.916 0.923
H7 -5.006 2.917 0.916
O8 -1.167 -1.471 0.294
H9 4.350 -2.847 -4.732
C10 -4.857 -2.311 3.809
C11 1.191 6.795 0.935
H12 2.942 3.395 2.273
C13 -1.067 7.852 0.157
C14 0.571 -3.436 -3.286
C15 1.007 -1.876 -0.945
F16 -1.089 10.277 -0.595
H17 7.354 -7.895 -2.071
C18 1.193 4.282 1.704
C19 4.295 -6.236 -2.609
C20 -1.029 2.872 1.704
O21 3.031 -1.065 -0.286
C22 -3.130 -0.530 4.228
O23 6.706 -6.690 -3.278
H24 -4.823 -3.444 2.114
H25 2.724 -5.362 -6.158
C26 -0.995 0.132 2.494
H27 -6.328 -2.665 5.177
C28 -3.275 4.003 0.912
C29 3.042 -4.390 -4.370
H30 -5.028 7.417 -0.494
H31 -3.195 0.592 5.939

SMILES: C=C[C@@H](OC(=O)CCC(=O)O)c1ccc(F)cc1

atom x y z
N1 1.703 4.666 0.162
H2 1.034 -4.223 1.692
C3 -1.043 -1.671 -0.896
H4 -1.956 3.500 -0.198
H5 -0.556 -2.663 -2.638
C6 0.935 0.367 -0.528
C7 -0.016 2.903 -0.194
C8 -0.886 -3.554 1.247
H9 -2.960 -0.941 -1.026
O10 3.178 -0.160 -0.474
N11 3.279 6.062 0.450
O12 -2.708 -4.281 2.404

SMILES: [N-]=[N+]=CC(=O)CC=O

atom x y z
H1 3.073 0.730 5.149
H2 -0.478 3.032 -4.652
S3 0.751 -2.454 3.063
H4 0.390 1.994 3.533
N5 -0.212 1.991 -3.088
H6 -3.746 3.238 -1.670
H7 2.324 -0.360 -5.111
C8 0.892 -2.222 -1.887
H9 1.906 -3.965 -2.178
H10 3.175 1.135 1.792
C11 1.129 -0.264 -3.463
N12 -0.779 -2.136 0.225
H13 -4.228 -0.347 1.303
C14 1.979 0.697 3.411
C15 -2.333 1.777 -1.510
C16 -2.611 -0.162 0.080
O17 -1.222 -2.685 4.998

SMILES: C[S@@](=O)N1C=CNC=C1

atom x y z
H1 -4.127 -2.125 -3.454
O2 -0.108 1.852 4.555
C3 -1.317 1.757 -0.617
H4 5.343 0.347 2.887
C5 1.308 0.820 3.086
O6 0.171 0.420 -5.092
C7 3.738 -0.398 3.957
C8 -4.593 -0.244 -4.127
H9 -5.076 -0.283 -6.126
O10 -2.581 4.204 -4.630
H11 -6.121 0.594 -3.043
C12 0.753 0.682 0.324
S13 -1.893 1.695 -3.889
H14 -2.665 2.767 0.544
O15 1.949 -4.372 2.718
H16 5.414 -4.227 4.265
H17 4.054 0.038 5.945
H18 2.048 -0.298 -0.918
C19 3.702 -3.230 3.618

SMILES: CS(=O)(=O)/C=C/C(=O)CC=O

atom x y z
O1 0.106 -0.989 -4.122
H2 -3.879 -0.989 4.829
C3 1.544 -0.216 -2.014
H4 -3.526 -1.632 -0.201
H5 0.431 -2.506 -7.609
C6 -2.039 -1.082 1.106
H7 -4.426 1.662 2.906
H8 1.920 3.746 2.020
H9 3.019 -0.568 -6.701
H10 -1.134 3.479 5.295
C11 -0.199 0.832 -0.020
H12 -0.997 -2.788 1.640
C13 1.651 -1.975 -6.047
C14 -0.656 1.629 4.531
H15 2.689 -3.643 -5.397
C16 1.226 1.830 2.301
H17 2.873 0.635 2.653
H18 0.172 0.542 6.069
H19 2.601 -1.830 -1.243
H20 -1.295 2.369 -0.864
H21 2.930 1.216 -2.596
C22 -3.003 0.276 3.463

SMILES: COCC1CCCC1

atom x y z
H1 -0.559 -1.520 3.035
H2 2.605 -1.770 -0.764
C3 1.173 -0.309 -1.036
H4 0.386 3.394 0.453
H5 2.144 2.476 4.278
C6 1.838 1.935 0.617
F7 -2.968 -0.693 -4.485
H8 1.219 0.271 -3.009
O9 -1.733 -2.368 1.923
O10 1.997 1.052 3.169
C11 -3.269 -1.515 -2.083
C12 -1.370 -1.386 -0.438
H13 -5.108 -2.295 -1.693
H14 3.650 2.729 0.032

SMILES: OCC/C(O)=C\F

atom x y z
C1 -6.103 -1.025 -1.839
C2 1.202 2.076 1.336
H3 6.418 0.335 3.659
C4 -6.804 1.399 -0.891
C5 3.359 0.599 1.013
H6 4.752 -2.891 -0.516
C7 5.879 1.441 2.006
C8 0.772 -2.508 -1.111
H9 -3.605 -3.898 -2.608
C10 3.106 -1.710 -0.234
H11 7.351 1.195 0.588
H12 -7.628 -2.099 -2.668
N13 -7.446 3.355 -0.144
H14 5.835 3.422 2.554
H15 1.355 3.876 2.294
H16 0.613 -4.309 -2.070
C17 -1.142 1.296 0.454
C18 -3.766 -2.030 -1.780
C19 -1.397 -1.026 -0.790
H20 -2.759 2.504 0.747

SMILES: Cc1ccc(/C=C\C#N)cc1

atom x y z
N1 -4.318 -3.504 -1.806
H2 0.958 -2.323 2.432
H3 -1.861 4.865 5.729
H4 1.515 5.730 5.489
C5 -0.078 4.695 4.742
H6 -3.791 2.162 2.561
C7 -4.379 -0.767 -1.469
C8 0.132 3.262 2.668
H9 5.442 0.791 -3.147
O10 0.168 0.382 -4.317
C11 2.652 -1.194 -1.001
H12 4.476 -2.062 -4.495
H13 -5.934 -0.288 -0.207
H14 -3.114 -3.978 -3.213
H15 -4.785 0.074 -3.306
H16 4.300 -3.254 1.988
C17 0.302 -0.064 -2.059
H18 1.939 3.133 1.719
C19 -1.983 0.390 -0.446
C20 -1.992 1.877 1.615
C21 4.911 -1.148 -2.705
C22 2.633 -2.317 1.266
H23 -3.700 -4.366 -0.218
H24 6.506 -2.097 -1.822

SMILES: C=C/C=C(/CN)C(=O)C(=C)C